# Conformers of CC(=O)N[C@@H]1C[C@H](C(F)F)[C@@H](Cl)[C@@H]2CCCC[C@@H]21 (calculated, isolated molecules, atoms numbered as in the SMILES, hydrogens last, from a machine-learned potential, ±0.1 kcal/mol)

conformer: shape | ΔE (kcal/mol)
- 1: C1-C2-N4-C5 177°; C2-N4-C5-C6 -84°; C6-C7-C8-F9 -62°; N4 on C5 equatorial; C8 on C7 equatorial; Cl12 on C11 equatorial; C14 on C13 equatorial; C17 on C18 axial; C11 on C13 axial; C5 on C18 equatorial | 0.00
- 2: C1-C2-N4-C5 12°; C2-N4-C5-C6 -152°; C6-C7-C8-F9 -61°; N4 on C5 equatorial; C8 on C7 equatorial; Cl12 on C11 equatorial; C14 on C13 equatorial; C17 on C18 axial; C11 on C13 axial; C5 on C18 equatorial | 2.32
- 3: C1-C2-N4-C5 179°; C2-N4-C5-C6 -78°; C6-C7-C8-F9 163°; N4 on C5 equatorial; C8 on C7 equatorial; Cl12 on C11 equatorial; C14 on C13 equatorial; C17 on C18 axial; C11 on C13 axial; C5 on C18 equatorial | 3.11
- 4: C1-C2-N4-C5 176°; C2-N4-C5-C6 -99°; C6-C7-C8-F9 31°; N4 on C5 equatorial; C8 on C7 equatorial; Cl12 on C11 equatorial; C14 on C13 equatorial; C17 on C18 axial; C11 on C13 axial; C5 on C18 equatorial | 4.10
- 5: C1-C2-N4-C5 -178°; C2-N4-C5-C6 -160°; C6-C7-C8-F9 58° | 4.97